Tautomeric equilibria (calculated, gas phase, 298.15 K, from a machine-learned potential, ±0.02 eV):

tautomer A	tautomer B	ΔH (A to B) (eV)	ΔG (A to B) (eV)
CC(=CO)c1ccc(C)cc1	Cc1ccc(C(C)C=O)cc1	-0.232	-0.252
Cc1ccc(C(=CO)CC2CCC2)cc1	Cc1ccc(C(C=O)CC2CCC2)cc1	-0.238	-0.263
N#CC(=CO)CF	N#CC(C=O)CF	0.017	-0.004
N#CC(=CO)COC(F)(F)F	N#CC(C=O)COC(F)(F)F	0.006	-0.014
N#CCC(=CO)CC1CC1	N#CCC(C=O)CC1CC1	-0.339	-0.327
N#CCC(=CO)COC(F)(F)F	N#CCC(C=O)COC(F)(F)F	-0.294	-0.306
N#CCC(=CO)Cc1ccccc1	N#CCC(C=O)Cc1ccccc1	-0.327	-0.307
N#CCCC(=CO)Cc1ccccc1	N#CCCC(C=O)Cc1ccccc1	-0.285	-0.305